# Geometry (computed, gas phase, Å, at the energy minimum)

17
C3H7N3O4
O 1.9729 -2.0362 1.5432
H -1.6635 0.6879 0.5649
H 0.9581 -2.6151 -0.1551
H -1.0719 2.9146 -0.1341
H 0.3303 -3.1863 1.4070
C -0.5190 2.0468 -0.4783
C 0.1654 -0.1340 0.2015
C 0.7751 -2.3465 0.8833
N -1.0238 1.8110 -1.8991
N -0.1845 -1.2635 0.8863
O -0.7393 2.6782 -2.7042
H 2.4265 -1.3925 0.9902
H -0.7283 -1.1363 1.7230
O 1.1659 -0.0528 -0.4862
O -1.6889 0.8150 -2.1151
N -0.7084 0.9340 0.3650
H 0.5334 2.2755 -0.5923

Structure: O=C(NCO)NC[N+](=O)[O-]

27
C13H14
H -0.2672 -3.6785 -0.2459
C 1.2799 -3.2509 -1.6730
H -2.5469 2.1107 -0.3105
C -1.2397 2.0040 1.4654
C -1.5516 1.8242 0.0105
H -2.0416 1.3969 3.3928
C 2.0430 -2.2558 -2.2697
C 1.0205 1.0863 0.8981
C 0.6978 0.8784 -0.5548
H -3.2642 1.5741 2.1303
H -0.5919 -1.3117 0.3879
H -1.0094 1.2078 -1.9153
H -1.3454 3.0679 1.7100
C 0.9080 -0.5722 -0.9524
C -2.2464 1.2415 2.3337
H 2.4524 -0.1498 -2.3758
H 0.4749 1.6928 2.8207
C 0.3293 -2.9082 -0.7145
H 1.4004 1.4697 -1.1531
C -0.6988 1.3250 -0.8839
C 1.8557 -0.9237 -1.9095
H 1.4226 -4.2857 -1.9503
H -2.1878 0.1729 2.1270
H 2.7840 -2.5126 -3.0140
H 2.0130 0.7900 1.2163
C 0.1462 -1.5789 -0.3577
C 0.1631 1.5861 1.7877

Structure: C[C@H]1C=C[C@@H](c2ccccc2)C=C1

26
C10H13FO2
C 2.9900 -1.9702 0.0110
H -0.9940 -1.1046 -0.9241
O -2.3798 2.6503 -0.1326
C 2.6502 -1.1929 -1.0797
C -1.7143 -0.2952 -0.7867
H -2.3177 2.2815 -1.0195
F 3.9155 -2.9346 -0.1395
H 3.1303 -1.3658 -2.0314
H 0.0910 1.8037 -0.3086
H -1.8711 0.1243 -2.6953
H -3.4464 1.0999 0.7403
C 2.4124 -1.7874 1.2542
C -1.4036 0.4751 0.4844
C 1.6914 -0.1984 -0.9118
H 1.4085 0.4180 -1.7550
H -2.2922 1.9659 1.7565
H 1.0019 -0.6291 2.3678
C 1.0812 0.0185 0.3232
H 0.1573 1.5958 1.4289
H -2.7157 -0.7273 -0.7107
C 0.0133 1.0641 0.4860
C 1.4573 -0.7878 1.3985
H -1.4771 -0.2544 1.2989
C -2.4486 1.5545 0.7592
O -1.6535 0.6073 -1.8969
H 2.7137 -2.4112 2.0826

Structure: OCC(CO)Cc1ccc(F)cc1